**Bond strengths of C=C(C)CC(=O)O (calculated, gas phase, 298.15 K, ±1.8 kJ/mol)**

{"bond": "C-H", "radicals_formed": "[CH]=C(C)CC(=O)O + [H]", "bond_dissociation_enthalpy_kj_per_mol": 470}
{"bond": "O-H", "radicals_formed": "C=C(C)CC([O])=O + [H]", "bond_dissociation_enthalpy_kj_per_mol": 458}
{"bond": "C-O", "radicals_formed": "C=C(C)C[C]=O + [OH]", "bond_dissociation_enthalpy_kj_per_mol": 455}
{"bond": "C-C", "radicals_formed": "C=[C]CC(=O)O + [CH3]", "bond_dissociation_enthalpy_kj_per_mol": 421}
{"bond": "C-C", "radicals_formed": "C=[C]C + [CH2]C(=O)O", "bond_dissociation_enthalpy_kj_per_mol": 394}
{"bond": "C-H", "radicals_formed": "[CH2]C(=C)CC(=O)O + [H]", "bond_dissociation_enthalpy_kj_per_mol": 374}
{"bond": "C-H", "radicals_formed": "C=C(C)[CH]C(=O)O + [H]", "bond_dissociation_enthalpy_kj_per_mol": 349}
{"bond": "C-C", "radicals_formed": "[CH2]C(=C)C + O=[C]O", "bond_dissociation_enthalpy_kj_per_mol": 331}